## Enthalpies of isomers of C18H23NO3, calculated (gas phase, 298.15 K, from a machine-learned potential, ±4 kJ/mol)

{"isomer": "O=C(O[C@@H]1CCC[C@H]2CCCN[C@@H]21)[C@H]1Cc2ccccc2O1", "enthalpy_above_the_lowest_of_these_kj_per_mol": 0}
{"isomer": "C=C[C@@H]1[C@@H](C[C@@H](C=O)Cc2ccccc2)NC[C@H]1C(=O)OC", "enthalpy_above_the_lowest_of_these_kj_per_mol": 118}